Computed conformers of C[C@@H](Oc1ccncc1S)[C@H]1CSCC[C@@H]2CCCC[C@H]21 (isolated molecules, atoms numbered as in the SMILES, hydrogens last, ±0.004 eV)

conformer: shape | ΔE (eV)
1: C1-C2-O3-C4 -88°; C2-O3-C4-C5 10°; C8-C9-S10-H29 163°; C1-C2-C11-C12 67°; C15 on C16 equatorial; C11 on C21 equatorial | 0.000
2: C1-C2-O3-C4 -162°; C2-O3-C4-C5 8°; C8-C9-S10-H29 178°; C1-C2-C11-C12 -42°; C15 on C16 equatorial; C11 on C21 equatorial | 0.108
3: C1-C2-O3-C4 -81°; C2-O3-C4-C5 -3°; C8-C9-S10-H29 1°; C1-C2-C11-C12 53°; C15 on C16 equatorial; C11 on C21 equatorial | 0.121
4: C1-C2-O3-C4 -77°; C2-O3-C4-C5 -6°; C8-C9-S10-H29 179°; C1-C2-C11-C12 -39°; C15 on C16 equatorial; C11 on C21 equatorial | 0.176